# Bonds broken and formed, calculated (gas phase, 298.15 K, bond dissociation enthalpies in kJ/mol, machine-learned potential, ±3 kJ/mol)

CC(C)C1CCC(=O)C([N+](=O)[O-])C1 + chloromethane (CCl) → methane (C) + CC(C)C1CC(Cl)C(=O)C([N+](=O)[O-])C1
Broken: H-C in CC(C)C1CCC(=O)C([N+](=O)[O-])C1 383, C-Cl in chloromethane (CCl) 350
Formed: H-C in methane (C) 438, C-Cl in CC(C)C1CC(Cl)C(=O)C([N+](=O)[O-])C1 309
ΔH = 733 - 747 = -14 kJ/mol

CC(C)C1CCC(=O)C(c2ccccc2)C1 + ammonia (N) → CC(C)N + O=C1CCCCC1c1ccccc1
Broken: C-C in CC(C)C1CCC(=O)C(c2ccccc2)C1 359, N-H in ammonia (N) 449
Formed: C-N in CC(C)N 360, C-H in O=C1CCCCC1c1ccccc1 415
ΔH = 808 - 775 = 33 kJ/mol

CC(C)C1CCC(=O)CC1 + chlorine (ClCl) → hydrogen chloride (Cl) + CC(C)(Cl)C1CCC(=O)CC1
Broken: H-C in CC(C)C1CCC(=O)CC1 403, Cl-Cl in chlorine (ClCl) 242
Formed: H-Cl in hydrogen chloride (Cl) 431, C-Cl in CC(C)(Cl)C1CCC(=O)CC1 352
ΔH = 645 - 783 = -138 kJ/mol